Computed geometry (gas phase, Å, at the energy minimum)

38
C9H16BF3NO7P
P -0.20 0.91 -0.06
H 1.33 -2.37 -3.92
C -0.23 2.07 1.35
C 2.97 -1.54 0.10
H 3.50 1.02 -0.03
F -3.54 -0.13 -2.06
O -3.01 0.52 2.24
C -3.21 0.23 3.64
O 0.47 -2.18 -1.69
C 2.60 -0.85 -1.22
B 1.63 -1.65 -2.16
H -0.34 1.57 2.31
H 4.00 -1.42 0.40
H 2.52 -2.49 0.31
H -3.53 -0.80 3.76
N 0.77 -0.40 0.49
H 2.50 1.53 -2.20
O 2.74 0.89 0.54
O -1.48 -1.13 2.20
O 3.68 -0.12 -1.75
C 2.14 -0.31 0.13
F -4.74 1.45 -1.21
C -2.11 -0.26 1.65
H 4.12 1.46 -2.93
O -2.83 1.03 -0.30
H 0.70 2.63 1.35
H 0.32 -1.86 -0.79
C 3.24 0.88 -2.67
F -4.51 -0.43 -0.18
H -1.87 -0.82 -0.39
H 2.82 0.43 -3.56
H -2.29 0.39 4.19
H -1.06 2.77 1.22
O 1.99 -1.85 -3.46
C -1.87 0.10 0.20
H -3.98 0.92 3.96
C -3.89 0.48 -0.93
H 0.62 -0.69 1.45

Structure: COC(=O)[C@@H](OC(F)(F)F)[P@@](C)N[C@@]1(O)C[C@@]1(OC)B(O)O

15
C4H7BrO3
O 1.15 -0.95 -0.15
O -2.11 0.39 2.07
C 1.96 -0.44 -1.14
O -0.22 0.91 0.10
H 0.15 -0.53 1.53
Br 3.75 0.06 -0.47
C 0.65 0.03 0.74
H -1.93 1.00 -0.96
H -1.32 -0.64 -0.73
H 1.57 0.47 -1.58
H 2.14 -1.21 -1.87
C -1.45 0.34 -0.24
H 1.46 0.63 1.14
C -2.39 0.16 0.92
H -3.40 -0.22 0.64

Structure: O=CCOCOCBr

48
C16H24N2O5S
C 2.19 0.22 2.10
H 0.14 1.97 -3.49
H -0.03 2.11 2.71
H -1.90 0.79 -3.27
O -0.61 2.08 1.92
C -0.88 0.03 -0.57
N 2.33 -0.19 4.48
H 1.30 -1.05 -3.00
O -1.76 0.65 3.22
H -1.66 -1.12 1.14
C -1.99 -0.45 0.36
C -0.30 -1.01 -1.54
H 3.25 -0.03 1.97
N 3.81 -3.05 -0.02
C -2.44 1.06 -2.36
C 2.87 -2.37 -0.01
O -2.34 1.82 -0.11
H -3.49 0.86 1.29
H -0.08 -0.08 -3.49
C 1.92 0.66 3.52
O 1.39 1.73 3.77
C 0.55 -0.34 -2.64
H 0.46 -4.01 0.16
H -3.00 1.98 -2.55
H -0.06 0.39 0.06
C 0.55 -2.11 -0.86
C 0.58 2.03 -2.49
H 0.02 2.60 -0.50
H 1.07 -2.61 -1.68
C -1.51 1.30 -1.18
C 1.69 -1.51 0.01
H 1.35 2.80 -2.50
H -2.80 -0.92 -0.20
C -0.22 -3.21 -0.14
C -2.45 0.89 0.94
H -1.12 -1.53 -2.04
H -3.15 0.27 -2.13
H 2.65 -1.12 4.24
C -0.47 2.38 -1.45
H 1.97 -0.54 -0.40
H -0.98 3.29 -1.77
C -1.59 1.21 2.16
O 1.26 0.81 -2.21
H 1.92 1.03 1.43
H 2.08 0.01 5.43
H -0.73 -2.86 0.75
H -0.97 -3.63 -0.81
S 1.18 -1.24 1.74

Structure: C[C@@H]([C@@H]1COCC[C@]2(C)O[C@H](C(=O)O)C[C@@H]12)[C@H](C#N)SCC(N)=O